Calculated conformers (isolated molecules, atoms numbered as in the SMILES, hydrogens last, ±0.004 eV)

CS[C@@H]1CSC[C@@H]2ON[C@@H]3CCS[C@H]3C[C@@]21[Si](C)(C)CN:

conformer: shape | energy above the lowest (eV)
1: C1-S2-C3-C4 -76°; C15-C16-Si17-C18 -154°; C16-Si17-C20-N21 -179°; Si17-C20-N21-H48 68°; S2 on C3 equatorial; O8 on C7 equatorial; C15 on C16 axial; Si17 on C16 equatorial | 0.000
2: C1-S2-C3-C4 -76°; C15-C16-Si17-C18 90°; C16-Si17-C20-N21 -170°; Si17-C20-N21-H48 -177°; S2 on C3 equatorial; O8 on C7 equatorial; C15 on C16 axial; Si17 on C16 equatorial | 0.024
3: C1-S2-C3-C4 -75°; C15-C16-Si17-C18 -30°; C16-Si17-C20-N21 74°; Si17-C20-N21-H48 48°; S2 on C3 equatorial; O8 on C7 equatorial; C15 on C16 axial; Si17 on C16 equatorial; hydrogen bond N21-H···O8 2.16 Å | 0.033
4: C1-S2-C3-C4 -78°; C15-C16-Si17-C18 -163°; C16-Si17-C20-N21 -61°; Si17-C20-N21-H48 70° | 0.037
5: C1-S2-C3-C4 -76°; C15-C16-Si17-C18 86°; C16-Si17-C20-N21 -173°; Si17-C20-N21-H48 59°; S2 on C3 equatorial; O8 on C7 equatorial; C15 on C16 axial; Si17 on C16 equatorial | 0.080

CS[C@@H]1CSC[C@@H]2ON[C@H]3CCS[C@@H]3C[C@]21[Si](C)(C)CN:

1: C1-S2-C3-C4 -76°; C15-C16-Si17-C18 36°; C16-Si17-C20-N21 71°; Si17-C20-N21-H48 178°; S2 on C3 equatorial; O8 on C7 equatorial; C15 on C16 equatorial; Si17 on C16 axial | 0.000
2: C1-S2-C3-C4 -74°; C15-C16-Si17-C18 158°; C16-Si17-C20-N21 179°; Si17-C20-N21-H48 71°; S2 on C3 equatorial; O8 on C7 equatorial; C15 on C16 equatorial; Si17 on C16 axial | 0.027
3: C1-S2-C3-C4 -124°; C15-C16-Si17-C18 36°; C16-Si17-C20-N21 -179°; Si17-C20-N21-H48 -172°; S2 on C3 equatorial; O8 on C7 equatorial; C15 on C16 equatorial; Si17 on C16 axial | 0.048
4: C1-S2-C3-C4 -79°; C15-C16-Si17-C18 162°; C16-Si17-C20-N21 -66°; Si17-C20-N21-H48 -166°; S2 on C3 equatorial; O8 on C7 equatorial; C15 on C16 equatorial; Si17 on C16 axial | 0.059
5: C1-S2-C3-C4 -83°; C15-C16-Si17-C18 -41°; C16-Si17-C20-N21 -66°; Si17-C20-N21-H48 -60°; S2 on C3 equatorial; O8 on C7 equatorial; C15 on C16 equatorial; Si17 on C16 axial | 0.090

CS[C@@H]1CSC[C@@H]2ON[C@H]3CCS[C@H]3C[C@@]21[Si](C)(C)CN:

1: C1-S2-C3-C4 -71°; C15-C16-Si17-C18 -147°; C16-Si17-C20-N21 -61°; Si17-C20-N21-H48 -60° | 0.000
2: C1-S2-C3-C4 -78°; C15-C16-Si17-C18 -64°; C16-Si17-C20-N21 -90°; Si17-C20-N21-H48 -57° | 0.000
3: C1-S2-C3-C4 -78°; C15-C16-Si17-C18 47°; C16-Si17-C20-N21 -82°; Si17-C20-N21-H48 -64° | 0.002
4: C1-S2-C3-C4 48°; C15-C16-Si17-C18 85°; C16-Si17-C20-N21 -173°; Si17-C20-N21-H48 -173° | 0.115
5: C1-S2-C3-C4 45°; C15-C16-Si17-C18 59°; C16-Si17-C20-N21 168°; Si17-C20-N21-H48 -70° | 0.141

FC(F)(F)O[C@H]1C=C[C@@H](Cc2ccccc2)C=C1:

1: F1-C2-O5-C6 -57°; C2-O5-C6-C7 106°; C8-C9-C10-C11 -173°; C9-C10-C11-C12 -105° | 0.000
2: F1-C2-O5-C6 57°; C2-O5-C6-C7 133°; C8-C9-C10-C11 -62°; C9-C10-C11-C12 -76° | 0.000
3: F1-C2-O5-C6 63°; C2-O5-C6-C7 103°; C8-C9-C10-C11 62°; C9-C10-C11-C12 88° | 0.027
4: F1-C2-O5-C6 -64°; C2-O5-C6-C7 136°; C8-C9-C10-C11 63°; C9-C10-C11-C12 -90° | 0.027
5: F1-C2-O5-C6 179°; C2-O5-C6-C7 119°; C8-C9-C10-C11 62°; C9-C10-C11-C12 -90° | 0.029

COc1c([C@@H](O)c2ccncc2)ccc(Oc2nnsn2)c1C:

1: C1-O2-C3-C4 111°; C3-C4-C5-O6 171°; C4-C5-O6-H28 175°; C4-C5-C7-C8 127°; C14-C15-O16-C17 -110° | 0.000
2: C1-O2-C3-C4 103°; C3-C4-C5-O6 64°; C4-C5-O6-H28 -58°; C4-C5-C7-C8 -105°; C14-C15-O16-C17 -111° | 0.015
3: C1-O2-C3-C4 111°; C3-C4-C5-O6 170°; C4-C5-O6-H28 175°; C4-C5-C7-C8 128°; C14-C15-O16-C17 -112° | 0.029
4: C1-O2-C3-C4 110°; C3-C4-C5-O6 169°; C4-C5-O6-H28 174°; C4-C5-C7-C8 -56°; C14-C15-O16-C17 90° | 0.034
5: C1-O2-C3-C4 97°; C3-C4-C5-O6 117°; C4-C5-O6-H28 -58°; C4-C5-C7-C8 40°; C14-C15-O16-C17 -110° | 0.071

COc1cc(-c2ccccc2)cc(O)n1:

1: C1-O2-C3-C4 -179°; C4-C5-C6-C7 142°; C12-C13-O14-H26 -179° | 0.000
2: C1-O2-C3-C4 1°; C4-C5-C6-C7 143°; C12-C13-O14-H26 -179° | 0.116